Calculated proton affinities (gas phase, 298.15 K, from a machine-learned potential, ±0.02 eV):

CC(=O)OC=Cc1ccccc1:

ion formed: atom, proton affinity (eV)
CC(=[OH+])OC=Cc1ccccc1: O, 8.618
CC(=O)[OH+]C=Cc1ccccc1: O, 7.865

N#CCCN=Cc1ccc(C#N)cc1:

N#CCC[NH+]=Cc1ccc(C#N)cc1: N, 9.302
N#CCCN=Cc1ccc(C#[NH+])cc1: N, 8.466
N#Cc1ccc(C=NCCC#[NH+])cc1: N, 8.287